## Bonds broken and formed, computed (gas phase, 298.15 K, bond dissociation enthalpies in kJ/mol, machine-learned potential, ±2 kJ/mol)

CC(C)C(CO)CN(C)C + [H][H] → O + CC(C)C(C)CN(C)C
Broken: O-C in CC(C)C(CO)CN(C)C 403.1, H-H in [H][H] 435.4
Formed: O-H in O 496.4, C-H in CC(C)C(C)CN(C)C 423.5
ΔH = 838.5 - 919.9 = -81.4 kJ/mol